Bond strengths (computed, gas phase, 298.15 K, some bonds left out, ±0.02 eV):

**COC(C)(O)P(C)C**

| bond | radicals formed | bond dissociation enthalpy (eV) |
| --- | --- | --- |
| C-P | CO[C](C)O + C[P]C | 2.848 |
| C-P | COC(C)(O)[P]C + methyl radical, [CH3] | 3.242 |
| C-O | methoxy radical, C[O] + C[C](O)P(C)C | 3.600 |
| C-C | CO[C](O)P(C)C + methyl radical, [CH3] | 3.623 |
| C-O | CO[C](C)P(C)C + hydroxyl radical, [OH] | 4.095 |
| C-H | [CH2]OC(C)(O)P(C)C + hydrogen atom, [H] | 4.201 |
| C-H | [CH2]P(C)C(C)(O)OC + hydrogen atom, [H] | 4.213 |
| C-H | [CH2]C(O)(OC)P(C)C + hydrogen atom, [H] | 4.347 |

**COC(C)(O)S**

| bond | radicals formed | bond dissociation enthalpy (eV) |
| --- | --- | --- |
| C-S | CO[C](C)O + sulfanyl radical, [SH] | 3.087 |
| C-O | methoxy radical, C[O] + C[C](O)S | 3.686 |
| C-C | CO[C](O)S + methyl radical, [CH3] | 3.735 |
| S-H | COC(C)(O)[S] + hydrogen atom, [H] | 3.847 |
| C-O | CO[C](C)S + hydroxyl radical, [OH] | 4.139 |
| C-H | [CH2]OC(C)(O)S + hydrogen atom, [H] | 4.226 |
| C-H | [CH2]C(O)(S)OC + hydrogen atom, [H] | 4.448 |

**COC(C)(O)S(C)(=O)=O**

| bond | radicals formed | bond dissociation enthalpy (eV) |
| --- | --- | --- |
| C-S | CO[C](C)O + C[S](=O)=O | 2.909 |
| C-S | COC(C)(O)[S](=O)=O + methyl radical, [CH3] | 2.914 |
| C-O | methoxy radical, C[O] + C[C](O)S(C)(=O)=O | 3.654 |
| C-C | CO[C](O)S(C)(=O)=O + methyl radical, [CH3] | 3.813 |
| C-H | [CH2]OC(C)(O)S(C)(=O)=O + hydrogen atom, [H] | 4.238 |
| C-O | CO[C](C)S(C)(=O)=O + hydroxyl radical, [OH] | 4.273 |
| C-H | [CH2]C(O)(OC)S(C)(=O)=O + hydrogen atom, [H] | 4.450 |
| C-H | [CH2]S(=O)(=O)C(C)(O)OC + hydrogen atom, [H] | 4.534 |